## Isomers, calculated (isolated molecules, 298.15 K)

### C15H25N5O3 (±1 kcal/mol)

{"isomer": "COCC[C@@H]1NCC[C@@]1(NC(=O)Nc1cccc(NN)c1)OC", "delta_h_relative_to_the_lowest_isomer_listed_kcal_per_mol": 0.0}
{"isomer": "CC(=O)N[C@@H]1Cc2onnc2C[C@@H]1[C@H](O)[C@@H]1CCNCCCN1", "delta_h_relative_to_the_lowest_isomer_listed_kcal_per_mol": 4.4}
{"isomer": "CC(C)[C@]1(C(=O)Nc2cccnc2)CN[C@@H](N(O)CCO)NC1", "delta_h_relative_to_the_lowest_isomer_listed_kcal_per_mol": 4.7}
{"isomer": "CCOCC(=O)N[C@@H]1C[C@@H](OC)[C@](C)(NCc2cncnn2)C1", "delta_h_relative_to_the_lowest_isomer_listed_kcal_per_mol": 10.4}
{"isomer": "C[C@@H](c1ccnnn1)[C@@H]1CC[C@@H]2O[C@@](CCO)(OCN)C[C@@H]2N1", "delta_h_relative_to_the_lowest_isomer_listed_kcal_per_mol": 19.5}
{"isomer": "C=C[C@@H](CCc1ncn(C=O)n1)[C@]1(NC)CCC[C@H]1N(O)CO", "delta_h_relative_to_the_lowest_isomer_listed_kcal_per_mol": 33.9}
{"isomer": "CC[C@@H]1[C@@H](OC)OC[C@H]1N[C@@H](N)c1cc(/C=N/O)cc(NN)c1", "delta_h_relative_to_the_lowest_isomer_listed_kcal_per_mol": 40.0}
{"isomer": "NN(CCC[C@@H]1COCC[C@@H]2CCCC[C@H]21)C(=O)c1nnon1", "delta_h_relative_to_the_lowest_isomer_listed_kcal_per_mol": 49.6}

### C10H11NO (±0.2 kcal/mol)

{"isomer": "CC#C[C@H]1C=C[C@@H](C(N)=O)C=C1", "delta_h_relative_to_the_lowest_isomer_listed_kcal_per_mol": 0.0}
{"isomer": "CC#C[C@H]1C=C[C@H](C(N)=O)C=C1", "delta_h_relative_to_the_lowest_isomer_listed_kcal_per_mol": 0.7}

### C6H11N3 (±0.19 kcal/mol)

{"isomer": "C[C@@]1(C#N)NCC[C@@H]1N", "delta_h_relative_to_the_lowest_isomer_listed_kcal_per_mol": 0.0}
{"isomer": "C[C@@]1(C#N)NCC[C@H]1N", "delta_h_relative_to_the_lowest_isomer_listed_kcal_per_mol": 1.0}

### C14H23NO2 (±0.3 kcal/mol)

{"isomer": "O=C(O[C@@H]1CC[C@H]2C[C@H]2NC1)C1CCCCC1", "delta_h_relative_to_the_lowest_isomer_listed_kcal_per_mol": 0.0}
{"isomer": "O=C(O[C@@H]1CC[C@@H]2C[C@@H]2NC1)C1CCCCC1", "delta_h_relative_to_the_lowest_isomer_listed_kcal_per_mol": 3.2}
{"isomer": "O=C(O[C@@H]1CC[C@@H]2C[C@H]2NC1)C1CCCCC1", "delta_h_relative_to_the_lowest_isomer_listed_kcal_per_mol": 11.2}
{"isomer": "O=C(O[C@@H]1CC[C@H]2C[C@@H]2NC1)C1CCCCC1", "delta_h_relative_to_the_lowest_isomer_listed_kcal_per_mol": 12.6}